Bonds broken and formed, computed (isolated molecules, 298.15 K, bond dissociation enthalpies in kcal/mol, machine-learned potential, ±0.4 kcal/mol)

C=C(C)CN(C)C=O + hydrogen sulfide (S) → CN(C=O)CS + propene (C=CC)
Broken: C-C in C=C(C)CN(C)C=O 92.3, S-H in hydrogen sulfide (S) 90.9
Formed: C-S in CN(C=O)CS 68.6, C-H in propene (C=CC) 107.6
ΔH = 183.2 - 176.2 = 7.0 kcal/mol

C[N+]([O-])=CO + hydrogen ([H][H]) → water (O) + C=[N+](C)[O-]
Broken: O-C in C[N+]([O-])=CO 121.9, H-H in hydrogen ([H][H]) 104.1
Formed: O-H in water (O) 118.6, C-H in C=[N+](C)[O-] 114.4
ΔH = 226.0 - 233.0 = -7.0 kcal/mol

CN(C)CCCl + hydrogen ([H][H]) → CNCCCl + methane (C)
Broken: N-C in CN(C)CCCl 77.5, H-H in hydrogen ([H][H]) 104.1
Formed: N-H in CNCCCl 94.9, C-H in methane (C) 104.7
ΔH = 181.6 - 199.6 = -18.0 kcal/mol